**Acidities, calculated (gas phase, 298.15 K, from a machine-learned potential, ±0.5 kcal/mol)**

**N#CC1CC(=O)N(Cl)C1**

| ion formed | atom | deprotonation enthalpy (kcal/mol) |
| --- | --- | --- |
| N#CC1[CH-]C(=O)N(Cl)C1 | C | 348.9 |
| N#C[C-]1CC(=O)N(Cl)C1 | C | 355.4 |

**O=[N+]([O-])CC(CO)c1ccncc1**

| ion formed | atom | deprotonation enthalpy (kcal/mol) |
| --- | --- | --- |
| O=[N+]([O-])[CH-]C(CO)c1ccncc1 | C | 338.8 |
| O=[N+]([O-])CC(C[O-])c1ccncc1 | O | 352.3 |

**Sc1ccc(Br)nc1**

| ion formed | atom | deprotonation enthalpy (kcal/mol) |
| --- | --- | --- |
| [S-]c1ccc(Br)nc1 | S | 328.1 |